Conformers of O=C(O)c1ccc2nc(-c3ccccc3)[nH]c2c1, computed (isolated molecules, atoms numbered as in the SMILES, hydrogens last, machine-learned potential, ±0.4 kJ/mol):

conformer	shape	energy above the lowest (kJ/mol)
1	O1-C2-O3-H19 0°; O1-C2-C4-C5 180°; N8-C9-C10-C11 -8°	0.0
2	O1-C2-O3-H19 0°; O1-C2-C4-C5 0°; N8-C9-C10-C11 0°	0.8
3	O1-C2-O3-H19 173°; O1-C2-C4-C5 162°; N8-C9-C10-C11 178°	23.8
4	O1-C2-O3-H19 170°; O1-C2-C4-C5 -23°; N8-C9-C10-C11 170°	28.6